Electron affinities of radicals (calculated, gas phase, 298.15 K, ±0.018 eV):

{"radical": "C[C](F)C(N)=O", "anion": "C[C-](F)C(N)=O", "electron_affinity_ev": 1.259}
{"radical": "CC(F)[CH]C#N", "anion": "CC(F)[CH-]C#N", "electron_affinity_ev": 2.074}
{"radical": "CC(F)CC[O]", "anion": "CC(F)CC[O-]", "electron_affinity_ev": 2.110}
{"radical": "CC(F)CCC[O]", "anion": "CC(F)CCC[O-]", "electron_affinity_ev": 2.117}
{"radical": "CC(F)C([NH])=O", "anion": "CC(F)C([NH-])=O", "electron_affinity_ev": 3.077}
{"radical": "CC(F)B([O])O", "anion": "CC(F)B([O-])O", "electron_affinity_ev": 3.195}